# Conformers of CCN1CS[C@H]2CC[C@H](C(=O)O)OCC[C@H]21 (calculated, isolated molecules, atoms numbered as in the SMILES, hydrogens last, machine-learned potential, ±0.4 kJ/mol)

conformer,shape,relative energy (kJ/mol)
1,C1-C2-N3-C4 -76°; C8-C9-C10-O11 -112°; C9-C10-O12-H30 -179°,0.0
2,C1-C2-N3-C4 -167°; C8-C9-C10-O11 4°; C9-C10-O12-H30 180°,0.1
3,C1-C2-N3-C4 -79°; C8-C9-C10-O11 -113°; C9-C10-O12-H30 -179°,0.1
4,C1-C2-N3-C4 -168°; C8-C9-C10-O11 -109°; C9-C10-O12-H30 -179°,1.5
5,C1-C2-N3-C4 -171°; C8-C9-C10-O11 34°; C9-C10-O12-H30 -178°,5.5